## Geometry, calculated (isolated molecules, Å, at the energy minimum)

### CS(=O)(=O)C[C@@H](N=O)C(N)=O, C4H8N2O4S

Rotational constants (GHz): 1.472, 0.709, 0.548

19
CS(=O)(=O)C[C@@H](N=O)C(N)=O C4H8N2O4S
C -1.5452 -0.5614 1.8854
S -0.7621 0.9809 1.5542
O -0.3289 1.5328 2.8032
O -1.6174 1.7436 0.6860
C 0.7161 0.5928 0.6307
C 0.4836 0.4071 -0.8482
N 1.5130 1.0492 -1.7479
O 2.2904 1.7802 -1.2022
C 0.3388 -1.0549 -1.2682
N 0.5395 -1.3035 -2.5774
O 0.0216 -1.9030 -0.4568
H -2.4447 -0.3049 2.4407
H -0.8811 -1.1705 2.4910
H -1.7823 -1.0611 0.9525
H 1.3397 1.4730 0.7951
H 1.1891 -0.2708 1.0929
H -0.4389 0.9174 -1.1519
H 0.4595 -2.2522 -2.8952
H 0.9094 -0.5948 -3.1839

### CS(=O)(=O)C[C@@H](N=O)c1ccc(C(F)(F)F)cc1, C10H10F3NO3S

Rotational constants (GHz): 0.667, 0.202, 0.176

28
CS(=O)(=O)C[C@@H](N=O)c1ccc(C(F)(F)F)cc1 C10H10F3NO3S
C 0.4329 1.3147 2.1319
S -0.1370 2.6941 1.1883
O -1.5638 2.5935 1.0598
O 0.4560 3.8708 1.7491
C 0.5676 2.4856 -0.4395
C -0.2635 1.5835 -1.3323
N 0.1890 1.6161 -2.7740
O 1.2177 2.2135 -2.9551
C -0.2691 0.1326 -0.9270
C 0.9091 -0.6117 -0.9898
C 0.9252 -1.9370 -0.5786
C -0.2447 -2.5217 -0.1047
C -0.2168 -3.9371 0.3949
F -1.4007 -4.5389 0.2560
F 0.6896 -4.6754 -0.2517
F 0.0973 -3.9872 1.6982
C -1.4266 -1.7923 -0.0476
C -1.4370 -0.4668 -0.4637
H 0.0679 0.3880 1.6993
H 1.5180 1.3397 2.1757
H 0.0134 1.4635 3.1246
H 1.5951 2.1440 -0.3252
H 0.5975 3.5011 -0.8353
H -1.2924 1.9436 -1.3680
H 1.8182 -0.1583 -1.3637
H 1.8359 -2.5151 -0.6319
H -2.3313 -2.2566 0.3162
H -2.3473 0.1136 -0.4057

### CS(=O)(=O)CCN=O, C3H7NO3S

Rotational constants (GHz): 3.794, 0.948, 0.905

15
CS(=O)(=O)CCN=O C3H7NO3S
C 0.9618 -1.8763 -0.9462
S 0.1458 -0.3197 -1.1001
O 1.0504 0.6019 -1.7233
O -1.1511 -0.5462 -1.6682
C -0.0805 0.1963 0.5844
C -0.7970 1.5293 0.5833
N -1.0568 2.0810 1.9401
O -0.6614 1.3826 2.8400
H 1.9105 -1.7356 -0.4365
H 0.3167 -2.5694 -0.4141
H 1.1283 -2.2209 -1.9642
H 0.9022 0.2718 1.0461
H -0.6626 -0.5686 1.0952
H -0.2316 2.3021 0.0605
H -1.7749 1.4717 0.1031

### C[S@@](=O)[C@H](CCc1ccccc1)N=O, C10H13NO2S

Rotational constants (GHz): 0.975, 0.393, 0.344

27
C[S@@](=O)[C@H](CCc1ccccc1)N=O C10H13NO2S
C 0.6221 -1.8022 3.0858
S -0.6691 -2.0321 1.8636
O -1.6287 -0.9221 2.0637
C 0.3394 -1.5862 0.3784
C -0.5076 -1.6138 -0.8774
C -1.4246 -0.3933 -1.0349
C -0.6639 0.9061 -1.0288
C 0.0744 1.3010 -2.1455
C 0.8039 2.4841 -2.1349
C 0.8045 3.2918 -1.0019
C 0.0728 2.9079 0.1160
C -0.6550 1.7211 0.1034
N 1.4888 -2.5332 0.3919
O 1.4147 -3.3983 -0.4481
H 0.1443 -1.9556 4.0504
H 0.9996 -0.7845 3.0099
H 1.4152 -2.5285 2.9258
H 0.7557 -0.6011 0.6005
H -1.0962 -2.5320 -0.9062
H 0.1801 -1.6637 -1.7246
H -1.9535 -0.5006 -1.9832
H -2.1667 -0.3846 -0.2401
H 0.0703 0.6805 -3.0335
H 1.3656 2.7786 -3.0104
H 1.3676 4.2143 -0.9937
H 0.0649 3.5327 0.9983
H -1.2185 1.4138 0.9754

### C[S@@](=O)[C@@H](CO)N=O, C3H7NO3S

Rotational constants (GHz): 2.038, 1.634, 1.089

15
C[S@@](=O)[C@@H](CO)N=O C3H7NO3S
C -0.4783 -1.8566 -0.5018
S -1.0509 -0.2129 -0.9393
O -2.0986 0.1292 0.0579
C 0.4400 0.7524 -0.4181
C 0.4557 0.9348 1.0972
O -0.4886 1.8907 1.4981
N 1.6341 0.0185 -0.8759
O 2.0156 0.3690 -1.9703
H -0.1686 -1.8818 0.5392
H 0.3343 -2.1552 -1.1602
H -1.3434 -2.4982 -0.6511
H 0.3600 1.7088 -0.9353
H 0.3029 -0.0252 1.5979
H 1.4392 1.3043 1.3851
H -1.3534 1.5222 1.2766

### C[S@@](=O)[C@@H](COC(F)(F)F)N=O, C4H6F3NO3S

Rotational constants (GHz): 1.463, 0.446, 0.400

18
C[S@@](=O)[C@@H](COC(F)(F)F)N=O C4H6F3NO3S
C -1.9574 -1.6046 1.6306
S -1.4723 -0.6740 0.1692
O -2.2601 0.5734 0.1512
C 0.2266 -0.1878 0.7352
C 0.8080 0.7455 -0.3003
O 1.1349 -0.0889 -1.4192
C 1.6153 0.5661 -2.4885
F 1.8886 -0.3215 -3.4240
F 0.7451 1.4491 -2.9794
F 2.7335 1.2420 -2.2044
N 0.0721 0.4201 2.0670
O 0.0755 1.6299 2.0338
H -2.9440 -2.0013 1.4042
H -1.2545 -2.4215 1.7863
H -1.9970 -0.9485 2.4940
H 0.7981 -1.1091 0.8419
H 0.0829 1.5057 -0.5859
H 1.7050 1.2253 0.0881